Acidities of CC(=O)OC(Cl)Cl (computed, isolated molecules, 298.15 K, machine-learned potential, ±0.4 kcal/mol)

{"ion_formed": "[CH2-]C(=O)OC(Cl)Cl", "atom": "C", "deprotonation_enthalpy_kcal_per_mol": 351.6}